Geometry (calculated, gas phase, Å, at the energy minimum):

38
C14H17N5O2
N 0.1427 -2.0308 2.6029
H 0.8254 2.7563 -2.3259
C -1.7103 1.4233 -1.1720
O -1.9984 -2.1444 0.6506
H 0.3837 1.2085 3.5552
C 0.2704 0.1371 1.6900
C 1.7269 2.3988 -1.8440
C 1.9079 1.1040 -1.5865
H 1.3829 -0.6807 -2.6148
H -1.5247 -1.2589 -1.6165
C 0.0095 1.2504 2.5371
N -1.0447 -2.7601 -0.2232
C 0.9158 0.0367 -1.9345
H 1.3327 -2.4329 0.4045
H 0.1839 -3.7202 3.3867
O 0.8324 -3.0162 3.3077
H 1.8942 -0.9795 2.7807
H 0.0948 0.4884 -2.4848
C -2.4452 3.4655 -0.5409
C -0.9596 1.2903 0.0245
N -1.8731 3.4499 0.6345
C 1.6239 -1.6153 -0.2443
H -1.7446 0.6236 -1.8941
C 0.4149 -0.7921 -0.7132
H 2.8248 0.7886 -1.1015
H 2.3644 -0.9970 0.2614
N -2.4404 2.4742 -1.4649
H 2.1030 -2.0490 -1.1230
H 2.4738 3.1337 -1.5814
N -0.6262 2.3387 2.2018
C -0.1160 0.1738 0.3623
H -1.5840 -3.4813 -0.6874
C 0.8811 -1.0148 2.3881
H -1.5159 -2.1357 1.4907
H -3.0074 4.3514 -0.8045
H -0.1987 -2.3479 -2.0448
C -0.6505 -1.7828 -1.2243
C -1.1495 2.3466 0.9480
SMILES: C=CC[C@](C)(CNO)c1c(/C=N/O)cnc2ncncc12

49
C13H26BN3O6
C -0.8881 -1.0793 -3.1122
H 0.8351 -2.5174 -0.1654
C 0.3281 0.7841 0.8949
C -0.4564 -0.5367 0.6748
C -0.8560 -1.9611 -5.7293
H -1.5433 4.1881 1.1892
H -0.4831 -0.8835 4.1606
C -0.9777 -2.4521 1.9393
H -0.2416 -3.0921 3.6916
C 0.1404 3.2845 0.2980
H 2.1315 -0.3787 0.7133
B -0.3127 -1.1479 -0.8010
O 0.4632 -2.2439 -1.0105
C 1.7194 0.5507 0.3012
H 1.0277 0.3509 2.8958
H -0.7381 -3.4409 1.5352
H 4.2349 0.3782 0.6393
H 4.5111 2.1477 0.7184
H -0.5180 1.2167 2.8494
H -0.3242 -1.9910 -3.2240
H -2.9608 -2.0633 1.9370
C 3.9199 1.3539 0.2631
C -0.5323 4.3092 0.8205
O 0.0727 -1.5493 1.5853
H -1.2795 -2.8090 -5.1866
H -2.5541 -0.1436 0.2542
O 2.5987 1.6185 0.6233
H -0.0930 5.2940 0.8911
N -1.0872 -2.6408 3.3581
O -1.5391 -0.7671 -5.4039
H 0.9834 2.0681 2.4924
H -0.9835 -2.1073 -6.7962
C -0.4317 1.9072 0.1517
C -1.5020 -0.4187 -4.0949
C 0.4597 1.1227 2.3780
H 0.2066 -1.8776 -5.4919
H 3.9560 2.1723 -1.4822
O 4.1159 1.2960 -1.1247
O -0.9764 -0.5642 -1.8334
H 1.1529 3.4371 -0.0508
H -2.0462 0.4926 -3.8977
H -2.0852 0.1263 1.9573
N -2.1703 -1.9120 1.3273
H -0.4809 1.6459 -0.9082
H -1.7257 -1.6337 4.9361
H -1.4601 1.9305 0.5195
C -1.9275 -0.4935 1.0721
N -1.3390 -1.4109 4.0312
H 1.6561 0.4408 -0.7863
SMILES: C=CC[C@](C)(COCO)[C@]1(B(O)O/C=C/OC)CN[C@H](NN)O1